Tautomeric equilibria (computed, isolated molecules, 298.15 K, ±1.5 kJ/mol)

tautomer A: tautomer B; ΔH (A to B) (kJ/mol); ΔG (A to B) (kJ/mol)
C=CC(=O)CC(=C)C: C=CC(=O)C=C(C)C; -11.6; -13.4
C=CC(=O)CC(=C)C: C=CC(O)=CC(=C)C; 24.0; 25.9
C=CC(=O)CCC: C=CC(O)=CCC; 36.0; 37.1
C=CC(=O)CCF: C=CC(O)=CCF; 33.2; 34.9
C=CC(=O)CN(C)C: C=CC(O)=CN(C)C; 13.3; 15.3